Computed isomers (gas phase, 298.15 K)

**C16H29N3 (±3 kJ/mol)**

{"isomer": "C1C[C@H]2CNCC[C@@]2(CN[C@]23CCC[C@H]2CCN3)C1", "enthalpy_above_the_lowest_of_these_kj_per_mol": 0}
{"isomer": "C1CCC(NC[C@H]2NCN[C@H]3[C@H]4CCCC[C@H]4[C@H]32)C1", "enthalpy_above_the_lowest_of_these_kj_per_mol": 97}
{"isomer": "C(=N\\C1CCNCC1)/[C@H]1CCC[C@H]2NCCCC[C@H]12", "enthalpy_above_the_lowest_of_these_kj_per_mol": 23}

**C16H24N2OSi (±4 kJ/mol)**

{"isomer": "C#C[C@H]1C[C@@H]([Si](C)(C)CN)O[C@@H]1N(C)c1ccccc1", "enthalpy_above_the_lowest_of_these_kj_per_mol": 223}
{"isomer": "C=Cc1ncc(CC[C@H](C)c2coc([Si](C)(C)C)c2)[nH]1", "enthalpy_above_the_lowest_of_these_kj_per_mol": 29}
{"isomer": "C[Si](C)(C)[C@H](Cc1cccnc1)[C@@H](CO)c1ccc[nH]1", "enthalpy_above_the_lowest_of_these_kj_per_mol": 0}

**C8H12O2S (±0.9 kJ/mol)**

{"isomer": "CS[C@H]1C=CCC[C@@H]1C(=O)O", "enthalpy_above_the_lowest_of_these_kj_per_mol": 0}
{"isomer": "CS[C@H]1C=CCC[C@H]1C(=O)O", "enthalpy_above_the_lowest_of_these_kj_per_mol": 5}

**C8H11NO5 (±1 kJ/mol)**

{"isomer": "COC(=O)/C=C\\C(=O)OCNC(C)=O", "enthalpy_above_the_lowest_of_these_kj_per_mol": 18}
{"isomer": "COC(=O)/C=C/C(=O)OCNC(C)=O", "enthalpy_above_the_lowest_of_these_kj_per_mol": 0}